Deprotonation enthalpies (calculated, gas phase, 298.15 K, machine-learned potential, ±0.5 kcal/mol)

**COC(=O)CCCC(=O)O**

ion formed: atom | deprotonation enthalpy (kcal/mol)
COC(=O)CCCC(=O)[O-]: O | 342.0
COC(=O)[CH-]CCC(=O)O: C | 352.5
COC(=O)CC[CH-]C(=O)O: C | 364.4

**COC(=O)CCCC(C)=O**

COC(=O)CC[CH-]C(C)=O: C | 362.7
[CH2-]C(=O)CCCC(=O)OC: C | 364.7
COC(=O)[CH-]CCC(C)=O: C | 365.2

**COC(=O)CCCF**

COC(=O)[CH-]CCF: C | 365.8